Calculated enthalpies of homolysis (gas phase, 298.15 K, from a machine-learned potential, ±0.5 kcal/mol):

**COCC(=O)CC1CCC1**

bond	radicals formed	enthalpy of homolysis (kcal/mol)
C-O	methoxy radical, C[O] + [CH2]C(=O)CC1CCC1	78.4
C-C	[CH2]OC + O=[C]CC1CCC1	78.9
C-O	methyl radical, [CH3] + [O]CC(=O)CC1CCC1	82.8
C-C	COC[C]=O + [CH2]C1CCC1	83.3
C-C	[CH2]C(=O)COC + [CH]1CCC1	84.2
C-H	CO[CH]C(=O)CC1CCC1 + hydrogen atom, [H]	84.3
C-H	COCC(=O)[CH]C1CCC1 + hydrogen atom, [H]	90.3
C-H	[CH2]OCC(=O)CC1CCC1 + hydrogen atom, [H]	96.9
C-H	COCC(=O)C[C]1CCC1 + hydrogen atom, [H]	98.5
C-H	COCC(=O)CC1[CH]CC1 + hydrogen atom, [H]	100.5
C-H	COCC(=O)CC1C[CH]C1 + hydrogen atom, [H]	101.2

**COCC(=O)CF**

bond	radicals formed	enthalpy of homolysis (kcal/mol)
C-O	methoxy radical, C[O] + [CH2]C(=O)CF	76.1
C-C	[CH2]OC + O=[C]CF	79.2
C-C	COC[C]=O + [CH2]F	81.9
C-H	CO[CH]C(=O)CF + hydrogen atom, [H]	83.4
C-O	methyl radical, [CH3] + [O]CC(=O)CF	84.0
C-H	COCC(=O)[CH]F + hydrogen atom, [H]	91.3
C-H	[CH2]OCC(=O)CF + hydrogen atom, [H]	97.5
C-F	[CH2]C(=O)COC + fluorine atom, [F]	102.1